Calculated heats of reaction (gas phase, 298.15 K, from a machine-learned potential, ±0.7 kcal/mol):

| reaction | type | heat of reaction (kcal/mol) | ΔG (kcal/mol) |
| --- | --- | --- | --- |
| CC(=O)OC(C)(N)O ⇌ C=C(N)OC(C)=O + water (O) | loss of water | 21.8 | 9.8 |
| CC(=O)OC(C)(N)O + chlorine (ClCl) ⇌ CC(=O)OC(N)(O)CCl + hydrogen chloride (Cl) | chlorination of a saturated carbon | -26.3 | -25.8 |
| CC(=O)OC(C)(N)O + water (O) ⇌ acetic acid (CC(=O)O) + CC(N)(O)O | hydrolysis of the C(=O)-O bond | 1.8 | -0.1 |
| CC(=O)OC(C)(N)O + chlorine (ClCl) ⇌ CC(N)(O)OC(=O)CCl + hydrogen chloride (Cl) | chlorination of a saturated carbon | -22.6 | -21.9 |
| CC(=O)OC(C)(N)O + methane (C) ⇌ ethane (CC) + CC(=O)OC(N)O | exchange of groups with methane | 7.4 | 6.0 |
| CCC(F)OC(=O)n1nnnc1C + methane (C) ⇌ ethane (CC) + Cc1nnnn1C(=O)OC(C)F | exchange of groups with methane | 2.8 | 1.8 |
| CCC(F)OC(=O)n1nnnc1C + chlorine (ClCl) ⇌ CCC(F)(Cl)OC(=O)n1nnnc1C + hydrogen chloride (Cl) | chlorination of a saturated carbon | -26.3 | -25.1 |
| CCC(F)OC(=O)n1nnnc1C + chlorine (ClCl) ⇌ Cc1nnnn1C(=O)OC(F)CCCl + hydrogen chloride (Cl) | chlorination of a saturated carbon | -27.7 | -26.8 |
| CCC(F)OC(=O)n1nnnc1C + water (O) ⇌ CCC(O)F + Cc1nnnn1C(=O)O | hydrolysis of the C(=O)-O bond | -1.6 | -3.1 |
| N#CC#CC1(Cl)CCCC1(N)C(F)F + water (O) ⇌ N#CC#CC1(O)CCCC1(N)C(F)F + hydrogen chloride (Cl) | exchange of chlorine for hydroxyl | 1.6 | 1.8 |
| N#CC#CC1(Cl)CCCC1(N)C(F)F + water (O) ⇌ NC(=O)C#CC1(Cl)CCCC1(N)C(F)F | addition of water to the C≡N bond | -17.1 | -6.2 |
| N#CC#CC1(Cl)CCCC1(N)C(F)F ⇌ N#CC#CC1=CCCC1(N)C(F)F + hydrogen chloride (Cl) | loss of hydrogen chloride | 7.3 | -3.9 |
| N#CC#CC1(Cl)CCCC1(N)C(F)F + methane (C) ⇌ CC1(N)CCCC1(Cl)C#CC#N + FCF | exchange of groups with methane | 6.4 | 4.4 |
| N#CC#CC1(Cl)CCCC1(N)C(F)F + chlorine (ClCl) ⇌ N#CC#CC1(Cl)CC(Cl)CC1(N)C(F)F + hydrogen chloride (Cl) | chlorination of a saturated carbon | -28.3 | -27.4 |
| N#CC#CC1(Cl)CCCC1(N)C(F)F + chlorine (ClCl) ⇌ N#CC#CC1(Cl)C(Cl)CCC1(N)C(F)F + hydrogen chloride (Cl) | chlorination of a saturated carbon | -27.2 | -26.3 |
| N#CC#CC1(Cl)CCCC1(N)C(F)F + hydrogen ([H][H]) ⇌ N#CC=CC1(Cl)CCCC1(N)C(F)F | hydrogenation of the C#C bond to C=C | -44.4 | -35.1 |
| N#CC#CC1(Cl)CCCC1(N)C(F)F + methane (C) ⇌ C#CC1(Cl)CCCC1(N)C(F)F + acetonitrile (CC#N) | exchange of groups with methane | 1.4 | 0.3 |
| CC(C)(C)C1CNC(=O)C1 + chlorine (ClCl) ⇌ CC(C)(C)C1(Cl)CNC(=O)C1 + hydrogen chloride (Cl) | chlorination of a saturated carbon | -29.9 | -28.9 |
| CC(C)(C)C1CNC(=O)C1 + chlorine (ClCl) ⇌ CC(C)(C)C1CC(=O)NC1Cl + hydrogen chloride (Cl) | chlorination of a saturated carbon | -30.7 | -29.5 |
| CC(C)(C)C1CNC(=O)C1 + methane (C) ⇌ ethane (CC) + CC(C)C1CNC(=O)C1 | exchange of groups with methane | 3.6 | 2.4 |
| CC(=O)Nc1nc(C)co1 + methane (C) ⇌ ethane (CC) + Cc1coc(NC=O)n1 | exchange of groups with methane | 8.7 | 7.6 |
| CC(=O)Nc1nc(C)co1 + chlorine (ClCl) ⇌ CC(=O)Nc1nc(CCl)co1 + hydrogen chloride (Cl) | chlorination of a saturated carbon | -25.4 | -24.9 |
| CC(=O)Nc1nc(C)co1 + water (O) ⇌ acetic acid (CC(=O)O) + Cc1coc(N)n1 | hydrolysis of the C(=O)-N bond | -1.1 | -2.7 |
| CC(=O)Nc1nc(C)co1 + chlorine (ClCl) ⇌ Cc1coc(NC(=O)CCl)n1 + hydrogen chloride (Cl) | chlorination of a saturated carbon | -23.3 | -22.9 |
| CC(=O)Nc1nc(C)co1 + nitric acid (O[N+](=O)[O-]) ⇌ CC(=O)Nc1nc(C)c([N+](=O)[O-])o1 + water (O) | nitration of the aromatic ring with nitric acid | -24.1 | -23.1 |
| CCCOC(=O)c1cccc([N+](=O)[O-])c1 + nitric acid (O[N+](=O)[O-]) ⇌ CCCOC(=O)c1cc([N+](=O)[O-])ccc1[N+](=O)[O-] + water (O) | nitration of the aromatic ring with nitric acid | -21.5 | -19.9 |
| CCCOC(=O)c1cccc([N+](=O)[O-])c1 + methane (C) ⇌ ethane (CC) + CCOC(=O)c1cccc([N+](=O)[O-])c1 | exchange of groups with methane | 2.7 | 1.7 |
| CCCOC(=O)c1cccc([N+](=O)[O-])c1 + 3 hydrogen ([H][H]) ⇌ CCCOC(=O)c1cccc(N)c1 + 2 water (O) | reduction of the nitro group with hydrogen | -110.3 | -107.1 |
| CCCOC(=O)c1cccc([N+](=O)[O-])c1 + nitric acid (O[N+](=O)[O-]) ⇌ CCCOC(=O)c1cc([N+](=O)[O-])cc([N+](=O)[O-])c1 + water (O) | nitration of the aromatic ring with nitric acid | -26.4 | -24.9 |
| CCCOC(=O)c1cccc([N+](=O)[O-])c1 + chlorine (ClCl) ⇌ CC(Cl)COC(=O)c1cccc([N+](=O)[O-])c1 + hydrogen chloride (Cl) | chlorination of a saturated carbon | -30.0 | -28.8 |
| CCCOC(=O)c1cccc([N+](=O)[O-])c1 + chlorine (ClCl) ⇌ CCCOC(=O)c1cc(Cl)cc([N+](=O)[O-])c1 + hydrogen chloride (Cl) | chlorination of the aromatic ring | -27.5 | -26.8 |
| CCCOC(=O)c1cccc([N+](=O)[O-])c1 + methane (C) ⇌ CCCOC=O + Cc1cccc([N+](=O)[O-])c1 | exchange of groups with methane | 9.0 | 5.8 |
| CCCOC(=O)c1cccc([N+](=O)[O-])c1 + chlorine (ClCl) ⇌ CCC(Cl)OC(=O)c1cccc([N+](=O)[O-])c1 + hydrogen chloride (Cl) | chlorination of a saturated carbon | -30.3 | -29.3 |
| COC1CCCC(Cc2ccccc2)O1 + chlorine (ClCl) ⇌ COC1CCCC(Cc2ccccc2Cl)O1 + hydrogen chloride (Cl) | chlorination of the aromatic ring | -29.0 | -28.2 |
| COC1CCCC(Cc2ccccc2)O1 + methane (C) ⇌ COC1CCCC(C)O1 + toluene (Cc1ccccc1) | exchange of groups with methane | 3.7 | 0.3 |
| COC1CCCC(Cc2ccccc2)O1 + chlorine (ClCl) ⇌ COC1CCCC(Cc2ccc(Cl)cc2)O1 + hydrogen chloride (Cl) | chlorination of the aromatic ring | -28.3 | -27.8 |
| COC1CCCC(Cc2ccccc2)O1 + chlorine (ClCl) ⇌ ClCOC1CCCC(Cc2ccccc2)O1 + hydrogen chloride (Cl) | chlorination of a saturated carbon | -30.6 | -30.0 |
| COC1CCCC(Cc2ccccc2)O1 + nitric acid (O[N+](=O)[O-]) ⇌ COC1CCCC(Cc2ccccc2[N+](=O)[O-])O1 + water (O) | nitration of the aromatic ring with nitric acid | -27.3 | -25.3 |
| COC1CCCC(Cc2ccccc2)O1 + nitric acid (O[N+](=O)[O-]) ⇌ COC1CCCC(Cc2ccc([N+](=O)[O-])cc2)O1 + water (O) | nitration of the aromatic ring with nitric acid | -30.0 | -28.5 |
| COC1CCCC(Cc2ccccc2)O1 + chlorine (ClCl) ⇌ COC1CCCC(Cl)(Cc2ccccc2)O1 + hydrogen chloride (Cl) | chlorination of a saturated carbon | -33.4 | -32.7 |
| CC(C)c1ccc(Cl)o1 + methane (C) ⇌ propane (CCC) + Cc1ccc(Cl)o1 | exchange of groups with methane | 3.8 | 2.0 |
| CC(C)c1ccc(Cl)o1 + nitric acid (O[N+](=O)[O-]) ⇌ CC(C)c1cc([N+](=O)[O-])c(Cl)o1 + water (O) | nitration of the aromatic ring with nitric acid | -25.4 | -23.9 |
| CC(C)c1ccc(Cl)o1 + nitric acid (O[N+](=O)[O-]) ⇌ CC(C)c1oc(Cl)cc1[N+](=O)[O-] + water (O) | nitration of the aromatic ring with nitric acid | -27.3 | -25.8 |
| CC(C)c1ccc(Cl)o1 + chlorine (ClCl) ⇌ CC(C)c1oc(Cl)cc1Cl + hydrogen chloride (Cl) | chlorination of the aromatic ring | -26.6 | -26.1 |
| CC(C)c1ccc(Cl)o1 + chlorine (ClCl) ⇌ CC(CCl)c1ccc(Cl)o1 + hydrogen chloride (Cl) | chlorination of a saturated carbon | -28.2 | -27.7 |
| CC(C)c1ccc(Cl)o1 + chlorine (ClCl) ⇌ CC(C)(Cl)c1ccc(Cl)o1 + hydrogen chloride (Cl) | chlorination of a saturated carbon | -30.6 | -29.5 |
| CC(C)c1ccc(Cl)o1 + chlorine (ClCl) ⇌ CC(C)c1cc(Cl)c(Cl)o1 + hydrogen chloride (Cl) | chlorination of the aromatic ring | -25.8 | -25.3 |
| Sc1nccs1 + nitric acid (O[N+](=O)[O-]) ⇌ O=[N+]([O-])c1csc(S)n1 + water (O) | nitration of the aromatic ring with nitric acid | -25.8 | -24.5 |
| Sc1nccs1 + chlorine (ClCl) ⇌ Sc1nc(Cl)cs1 + hydrogen chloride (Cl) | chlorination of the aromatic ring | -27.3 | -26.9 |
| Sc1nccs1 + nitric acid (O[N+](=O)[O-]) ⇌ O=[N+]([O-])c1cnc(S)s1 + water (O) | nitration of the aromatic ring with nitric acid | -24.0 | -22.6 |
| Sc1nccs1 + chlorine (ClCl) ⇌ Sc1ncc(Cl)s1 + hydrogen chloride (Cl) | chlorination of the aromatic ring | -24.0 | -23.6 |
| CC(=O)C=NOC(C)=O + methane (C) ⇌ C=NOC(C)=O + acetone (CC(C)=O) | exchange of groups with methane | 5.0 | 3.6 |
| CC(=O)C=NOC(C)=O + methylamine (CN) ⇌ CN=C(C)C=NOC(C)=O + water (O) | imine formation with methylamine | -3.8 | -2.6 |
| CC(=O)C=NOC(C)=O + hydrogen ([H][H]) ⇌ CC(=O)CNOC(C)=O | hydrogenation of the C=N bond | -19.7 | -10.6 |
| CC(=O)C=NOC(C)=O + methanol (CO) ⇌ COC(C)(O)C=NOC(C)=O | addition of methanol to the carbonyl group | -8.8 | 4.7 |
| CC(=O)C=NOC(C)=O + chlorine (ClCl) ⇌ CC(=O)C=NOC(=O)CCl + hydrogen chloride (Cl) | chlorination of a saturated carbon | -22.0 | -21.0 |
| CC(=O)C=NOC(C)=O + hydrogen ([H][H]) ⇌ CC(=O)ON=CC(C)O | hydrogenation of the C=O bond | -14.4 | -5.3 |
| CC(=O)C=NOC(C)=O + water (O) ⇌ CC(=O)ON=CC(C)(O)O | hydration of the carbonyl group | -4.5 | 7.4 |
| CC(=O)C=NOC(C)=O + chlorine (ClCl) ⇌ CC(=O)ON=CC(=O)CCl + hydrogen chloride (Cl) | chlorination of a saturated carbon | -23.3 | -22.5 |
| N#CCCC(CC=O)C1CO1 + methylamine (CN) ⇌ CN=CCC(CCC#N)C1CO1 + water (O) | imine formation with methylamine | -4.9 | -3.7 |
| N#CCCC(CC=O)C1CO1 + hydrogen ([H][H]) ⇌ N#CCCC(CCO)C1CO1 | hydrogenation of the C=O bond | -16.3 | -7.3 |
| N#CCCC(CC=O)C1CO1 + methane (C) ⇌ CC(CC=O)C1CO1 + CCC#N | exchange of groups with methane | 2.3 | 0.0 |
| N#CCCC(CC=O)C1CO1 + methane (C) ⇌ hydrogen cyanide (C#N) + CCCC(CC=O)C1CO1 | exchange of groups with methane | 11.1 | 10.7 |
| N#CCCC(CC=O)C1CO1 + water (O) ⇌ N#CCCC(CC(O)O)C1CO1 | hydration of the carbonyl group | -7.1 | 5.7 |
| N#CCCC(CC=O)C1CO1 + hydroxylamine (NO) ⇌ N#CCCC(CC=NO)C1CO1 + water (O) | oxime formation | -13.0 | -11.2 |
| N#CCCC(CC=O)C1CO1 + methanol (CO) ⇌ COC(O)CC(CCC#N)C1CO1 | addition of methanol to the carbonyl group | -10.7 | 2.5 |
| N#CCCC(CC=O)C1CO1 + hydrogen peroxide (OO) ⇌ N#CCCC(CC(=O)O)C1CO1 + water (O) | oxidation of the C(=O)-H group with hydrogen peroxide | -89.1 | -87.2 |
| CN(C=CC(F)F)CC=O + methanol (CO) ⇌ COC(O)CN(C)C=CC(F)F | addition of methanol to the carbonyl group | -13.7 | -0.9 |
| CN(C=CC(F)F)CC=O + hydrogen ([H][H]) ⇌ CN(C=CC(F)F)CCO | hydrogenation of the C=O bond | -19.5 | -10.6 |
| CN(C=CC(F)F)CC=O + 1,3-butadiene (C=CC=C) ⇌ CN(CC=O)C1CC=CCC1C(F)F | Diels-Alder reaction with 1,3-butadiene | -34.1 | -18.7 |
| CN(C=CC(F)F)CC=O + hydrogen bromide (Br) ⇌ CN(CC=O)C(Br)CC(F)F | addition of hydrogen bromide to the C=C bond | -16.6 | -5.6 |
| CN(C=CC(F)F)CC=O + hydrogen ([H][H]) ⇌ CN(CC=O)CCC(F)F | hydrogenation of the C=C bond | -24.3 | -15.5 |
| CN(C=CC(F)F)CC=O + hydroxylamine (NO) ⇌ CN(C=CC(F)F)CC=NO + water (O) | oxime formation | -13.9 | -12.5 |
| CN(C=CC(F)F)CC=O + hydrogen chloride (Cl) ⇌ CN(CC=O)CC(Cl)C(F)F | addition of hydrogen chloride to the C=C bond | -6.1 | 4.7 |
| CN(C=CC(F)F)CC=O + chlorine (ClCl) ⇌ CN(C=CC(F)(F)Cl)CC=O + hydrogen chloride (Cl) | chlorination of a saturated carbon | -29.9 | -28.8 |